## Computed acidities (isolated molecules, 298.15 K, ±3 kJ/mol)

### CC(Br)(C(=O)Nc1nn[nH]n1)C(Cl)CN

ion formed	atom	deprotonation enthalpy (kJ/mol)
CC(Br)(C(=O)Nc1nn[n-]n1)C(Cl)CN	N	1345
CC(Br)(C(=O)[N-]c1nn[nH]n1)C(Cl)CN	N	1387

### CC(Br)(CN)CSc1nnc([N+](=O)[O-])c(Br)n1

ion formed	atom	deprotonation enthalpy (kJ/mol)
CC(Br)(C[NH-])CSc1nnc([N+](=O)[O-])c(Br)n1	N	1541